Computed positions (Å) and forces (eV/Å, ±0.009), distorted molecules. Atoms in the order of the SMILES, hydrogens last

C=C(C)C/N=C\B(O)O

Energy above the relaxed shape: 3.39 eV

{"atoms": ["C", "C", "C", "C", "N", "C", "B", "O", "O", "H", "H", "H", "H", "H", "H", "H", "H", "H", "H"],
 "positions": [[-1.08, -0.88, 1.37], [-1.43, -0.54, 0.26], [-2.15, -1.35, -0.78], [-0.89, 0.81, -0.33], [-0.02, 0.78, -1.38], [1.44, 0.67, -1.13], [2.17, 0.79, 0.18], [3.3, 0.12, 0.19], [1.67, 1.68, 1.23], [-1.49, -1.94, 1.84], [-0.49, -0.4, 2.19], [-3.03, -0.77, -0.92], [-1.61, -1.33, -1.69], [-2.46, -2.31, -0.35], [-0.4, 1.35, 0.55], [-1.7, 1.37, -0.61], [2.03, 0.56, -2.21], [3.63, -0.01, -0.65], [2.46, 1.55, 1.82]],
 "forces": [[1.37, -5.83, 11.23], [-0.43, 3.19, -9.71], [-0.43, 0.52, 2.08], [1.1, -0.13, 5.21], [7.87, -1.71, -2.16], [-6.61, 0.76, -4.98], [-2.39, 2.43, 1.28], [1.21, 0.16, 3.63], [3.26, -2.92, -1.01], [1.01, 2.49, -1.43], [-0.43, 0.25, -1.25], [-1.17, 0.26, -0.64], [0.45, -0.54, -0.64], [0.36, -0.05, -0.56], [-0.85, -0.54, -0.72], [-2.32, 1.47, -0.85], [-1.58, 0.25, 2.95], [0.91, -0.82, -2.38], [-1.35, 0.77, -0.06]]}

COCC(=O)/C=C/[S@@](C)=O

Energy above the relaxed shape: 0.34 eV

{"atoms": ["C", "O", "C", "C", "O", "C", "C", "S", "C", "O", "H", "H", "H", "H", "H", "H", "H", "H", "H", "H"],
 "positions": [[2.65, -0.84, 0.13], [2.58, 0.36, -0.61], [1.87, 0.19, -1.8], [0.36, 0.09, -1.62], [-0.32, -0.4, -2.5], [-0.23, 0.64, -0.37], [-1.48, 0.63, -0.11], [-2.25, 1.3, 1.28], [-3.0, -0.23, 1.86], [-1.14, 1.63, 2.2], [3.16, -1.63, -0.44], [3.22, -0.63, 1.03], [1.66, -1.2, 0.42], [2.05, 1.08, -2.41], [2.2, -0.69, -2.36], [0.42, 1.08, 0.37], [-2.23, 0.19, -0.92], [-3.51, 0.01, 2.79], [-3.71, -0.59, 1.12], [-2.21, -0.96, 2.03]],
 "forces": [[-0.02, -0.03, 0.0], [0.0, 0.01, -0.05], [0.0, 0.0, 0.09], [-0.19, -0.07, -0.08], [0.0, 0.03, 0.05], [3.45, 0.5, 0.22], [-5.33, -1.96, -2.89], [0.27, 0.33, 0.68], [0.02, -0.07, -0.09], [-0.07, 0.24, 0.43], [0.0, 0.01, 0.0], [0.0, 0.0, 0.0], [0.02, 0.0, 0.0], [0.0, 0.02, -0.01], [0.0, 0.0, 0.0], [0.34, 0.0, -0.1], [1.52, 0.94, 1.76], [0.02, 0.04, -0.02], [-0.01, 0.0, 0.0], [0.0, 0.01, 0.01]]}